## Electron affinities of radicals (computed, isolated molecules, 298.15 K, ±0.02 eV)

{"radical": "CN(C)CC(=N)C([NH])=O", "anion": "CN(C)CC(=N)C([NH-])=O", "electron_affinity_ev": 3.196}